Interaction energies of guanidinium, NC(N)=[NH2+] and N-methylacetamide, CNC(C)=O, H···O, calculated (isolated molecules, molecules kept rigid in the shapes that they have in contact, zero with the same shapes far apart, ±0.4 kJ/mol)

distance (Å)	interaction energy (kJ/mol)
1.44	-97
1.64	-123
1.84	-129
2.04	-126
2.24	-118
2.54	-103
2.84	-89
3.34	-68
3.84	-53
4.84	-34
5.84	-24
7.84	-13